Isomers of C10H12N2O (calculated, isolated molecules, 298.15 K, ±0.6 kcal/mol):

isomer,ΔH relative to the lowest isomer listed (kcal/mol)
CN(C)c1cccc2cc(O)[nH]c12,10.0
COc1cccc2cc(CN)[nH]c12,8.5
CN(C)c1cc2cccc(O)c2[nH]1,7.7
NCc1cccc2cc(CO)[nH]c12,0.0